Bonds broken and formed, calculated (gas phase, 298.15 K, bond dissociation enthalpies in kJ/mol, from a machine-learned potential, ±2 kJ/mol)

COCNS(C)(=O)=O + C -> CNS(C)(=O)=O + COC; broken N-C in COCNS(C)(=O)=O 372.2, C-H in C 438.0; formed N-C in CNS(C)(=O)=O 363.3, C-H in COC 402.0; ΔH 810.2 - 765.3 = 44.9 kJ/mol

CC(=O)CC(O)COO + CCl -> CCC(O)COO + CC(=O)Cl; broken C-C in CC(=O)CC(O)COO 359.1, C-Cl in CCl 349.7; formed C-C in CCC(O)COO 378.8, C-Cl in CC(=O)Cl 352.4; ΔH 708.8 - 731.2 = -22.4 kJ/mol

CN(C)c1ncco1 + Cl -> CN(C)c1nc(Cl)co1 + [H][H]; broken C-H in CN(C)c1ncco1 495.7, Cl-H in Cl 431.1; formed C-Cl in CN(C)c1nc(Cl)co1 420.6, H-H in [H][H] 435.4; ΔH 926.8 - 856.0 = 70.8 kJ/mol